# Effects of one substituent, calculated (gas phase, 298.15 K, ±0.6 kcal/mol)

## Bond dissociation enthalpy

substituent: molecule | product | bond dissociation enthalpy (kcal/mol)
methoxy: COc1cccc(C(=O)OCC(C)=O)c1 | COc1cccc([C]=O)c1 + CC(=O)C[O] | 99.3
cyclopropyl: CC(=O)COC(=O)c1cccc(C2CC2)c1 | CC(=O)C[O] + O=[C]c1cccc(C2CC2)c1 | 99.3
methylthio: CSc1cccc(C(=O)OCC(C)=O)c1 | CSc1cccc([C]=O)c1 + CC(=O)C[O] | 99.3
tert-butyl: CC(=O)COC(=O)c1cccc(C(C)(C)C)c1 | CC(=O)C[O] + CC(C)(C)c1cccc([C]=O)c1 | 99.3
acetamido: CC(=O)COC(=O)c1cccc(NC(C)=O)c1 | CC(=O)C[O] + CC(=O)Nc1cccc([C]=O)c1 | 99.5
ethynyl: C#Cc1cccc(C(=O)OCC(C)=O)c1 | C#Cc1cccc([C]=O)c1 + CC(=O)C[O] | 99.6
acetoxy: CC(=O)COC(=O)c1cccc(OC(C)=O)c1 | CC(=O)C[O] + CC(=O)Oc1cccc([C]=O)c1 | 99.6
carboxy: CC(=O)COC(=O)c1cccc(C(=O)O)c1 | CC(=O)C[O] + O=[C]c1cccc(C(=O)O)c1 | 99.8
acetyl: CC(=O)COC(=O)c1cccc(C(C)=O)c1 | CC(=O)C[O] + CC(=O)c1cccc([C]=O)c1 | 99.8
carbamoyl: CC(=O)COC(=O)c1cccc(C(N)=O)c1 | CC(=O)C[O] + NC(=O)c1cccc([C]=O)c1 | 99.9
formyl: CC(=O)COC(=O)c1cccc(C=O)c1 | CC(=O)C[O] + O=[C]c1cccc(C=O)c1 | 100.0
nitro: CC(=O)COC(=O)c1cccc([N+](=O)[O-])c1 | CC(=O)C[O] + O=[C]c1cccc([N+](=O)[O-])c1 | 100.5

bromo: O=C1CC(Br)CCN1c1ccccc1 | O=C1CC(Br)[CH]CN1c1ccccc1 + [H] | 97.0
mercapto: O=C1CC(S)CCN1c1ccccc1 | O=C1CC(S)[CH]CN1c1ccccc1 + [H] | 98.1
methylthio: CSC1CCN(c2ccccc2)C(=O)C1 | CSC1[CH]CN(c2ccccc2)C(=O)C1 + [H] | 98.8
H: O=C1CCCCN1c1ccccc1 | O=C1CC[CH]CN1c1ccccc1 + [H] | 98.9
isopropyl: CC(C)C1CCN(c2ccccc2)C(=O)C1 | CC(C)C1[CH]CN(c2ccccc2)C(=O)C1 + [H] | 99.1
dimethylamino: CN(C)C1CCN(c2ccccc2)C(=O)C1 | CN(C)C1[CH]CN(c2ccccc2)C(=O)C1 + [H] | 99.1
chloro: O=C1CC(Cl)CCN1c1ccccc1 | O=C1CC(Cl)[CH]CN1c1ccccc1 + [H] | 99.2
methyl: CC1CCN(c2ccccc2)C(=O)C1 | CC1[CH]CN(c2ccccc2)C(=O)C1 + [H] | 99.4
acetyl: CC(=O)C1CCN(c2ccccc2)C(=O)C1 | CC(=O)C1[CH]CN(c2ccccc2)C(=O)C1 + [H] | 99.9
ethynyl: C#CC1CCN(c2ccccc2)C(=O)C1 | C#CC1[CH]CN(c2ccccc2)C(=O)C1 + [H] | 100.2
acetoxy: CC(=O)OC1CCN(c2ccccc2)C(=O)C1 | CC(=O)OC1[CH]CN(c2ccccc2)C(=O)C1 + [H] | 100.7
fluoro: O=C1CC(F)CCN1c1ccccc1 | O=C1CC(F)[CH]CN1c1ccccc1 + [H] | 101.4

## Proton affinity

substituent: molecule | product | proton affinity (kcal/mol)
trifluoromethyl: CC(=O)OCOC(=O)C(O)C(F)(F)F | CC(=O)OCOC(=[OH+])C(O)C(F)(F)F | 193.3
chloro: CC(=O)OCOC(=O)C(O)Cl | CC(=O)OCOC(=[OH+])C(O)Cl | 196.1
carboxy: CC(=O)OCOC(=O)C(O)C(=O)O | CC(=O)OCOC(=[OH+])C(O)C(=O)O | 199.2
ethynyl: C#CC(O)C(=O)OCOC(C)=O | C#CC(O)C(=[OH+])OCOC(C)=O | 199.9
H: CC(=O)OCOC(=O)CO | CC(=O)OCOC(=[OH+])CO | 200.3
hydroxymethyl: CC(=O)OCOC(=O)C(O)CO | CC(=O)OCOC(=[OH+])C(O)CO | 201.9
acetyl: CC(=O)OCOC(=O)C(O)C(C)=O | CC(=O)OCOC(=[OH+])C(O)C(C)=O | 202.4
methylthio: CSC(O)C(=O)OCOC(C)=O | CSC(O)C(=[OH+])OCOC(C)=O | 202.5
methoxycarbonyl: COC(=O)C(O)C(=O)OCOC(C)=O | COC(=O)C(O)C(=[OH+])OCOC(C)=O | 203.4
phenyl: CC(=O)OCOC(=O)C(O)c1ccccc1 | CC(=O)OCOC(=[OH+])C(O)c1ccccc1 | 203.7
amino: CC(=O)OCOC(=O)C(N)O | CC(=O)OCOC(=[OH+])C(N)O | 204.0
tert-butyl: CC(=O)OCOC(=O)C(O)C(C)(C)C | CC(=O)OCOC(=[OH+])C(O)C(C)(C)C | 204.7